One bond to hydrogen stretched or pressed: calculated positions (Å) and forces (kJ/mol/Å, ±0.9); atoms in the order of the SMILES, hydrogens last

molecule	bond	relaxed length (Å)	length (Å)	force on H, away from its neighbour (kJ/mol/Å)	energy above the relaxed shape (kJ/mol)
O=CCCOC=O	C3–H9	1.093	1.005	351.9	14.1
O=C1[C@H]([SiH3])CC[C@H]1C(F)(F)F	C7–H20	1.093	0.961	610.2	35.3
NCCOc1ccccc1	C6–H17	1.078	0.949	651.5	37.1
N#Cc1ccc(C2=C[C@H](c3ccncc3)C2)cc1	C15–H26	1.082	1.189	-265.6	15.7

O=CCCOC=O:

atom x y z Fx Fy Fz
O1 -0.051 1.838 -2.021 -0.4 1.3 -0.9
C2 0.279 0.676 -2.013 5.6 6.5 1.2
C3 0.070 -0.246 -0.849 193.5 246.1 102.3
C4 -0.560 0.461 0.331 6.2 6.6 3.5
O5 -0.868 -0.475 1.382 0.3 -0.7 -2.5
C6 0.168 -0.847 2.138 1.9 0.3 2.1
O7 1.304 -0.483 2.000 -2.3 -0.9 -0.4
H8 0.766 0.227 -2.896 -1.3 -0.2 -1.1
H9 -0.505 -1.011 -1.157 -202.7 -267.4 -106.2
H10 1.038 -0.674 -0.575 1.8 7.3 1.8
H11 -1.512 0.905 0.060 -0.9 -0.2 -0.5
H12 0.100 1.232 0.717 -1.8 1.0 0.8
H13 -0.175 -1.537 2.912 0.0 0.1 -0.3

O=C1[C@H]([SiH3])CC[C@H]1C(F)(F)F:

atom x y z Fx Fy Fz
O1 2.171 -0.277 0.173 1.8 0.2 -1.3
C2 0.979 -0.127 0.107 -2.5 -5.3 8.7
C3 -0.038 -1.181 -0.289 0.2 0.0 -1.6
Si4 0.492 -2.132 -1.823 0.7 -1.1 0.9
C5 -1.365 -0.417 -0.406 -1.3 -3.4 1.6
C6 -1.225 0.751 0.576 0.7 -5.9 11.7
C7 0.229 1.185 0.405 -54.2 -340.1 466.2
C8 0.796 1.932 1.582 0.4 -9.9 11.0
F9 2.014 2.410 1.341 -3.0 -0.2 -1.4
F10 0.014 2.977 1.900 1.0 -0.1 -1.9
F11 0.869 1.155 2.669 0.8 1.6 2.3
H12 -0.077 -1.885 0.550 -0.4 -0.3 0.4
H13 0.758 -1.155 -2.896 0.0 0.7 -1.0
H14 -0.624 -3.006 -2.235 -0.1 -0.1 -0.2
H15 1.691 -2.943 -1.562 -0.4 0.4 0.1
H16 -1.490 -0.027 -1.418 -0.5 0.4 -2.7
H17 -2.228 -1.043 -0.190 1.7 1.7 -0.3
H18 -1.376 0.396 1.597 -2.2 0.0 -1.4
H19 -1.928 1.558 0.390 -0.6 1.4 -1.6
H20 0.325 1.752 -0.365 58.0 359.8 -489.4

NCCOc1ccccc1:

atom x y z Fx Fy Fz
N1 1.224 0.061 3.231 -2.8 -1.6 -1.9
C2 2.099 0.307 2.091 -1.0 3.1 0.2
C3 1.273 0.702 0.895 0.0 -0.9 -2.6
O4 0.484 -0.428 0.547 0.1 2.0 -0.2
C5 -0.368 -0.295 -0.506 -10.8 -11.9 -8.3
C6 -0.520 0.872 -1.249 -325.5 -517.6 -131.4
C7 -1.420 0.892 -2.313 -5.9 -13.6 -1.5
C8 -2.163 -0.231 -2.642 1.2 3.1 1.0
C9 -2.003 -1.395 -1.890 1.7 -0.5 0.3
C10 -1.113 -1.431 -0.830 1.7 2.8 1.5
H11 0.609 -0.714 3.018 1.3 2.1 0.0
H12 1.764 -0.204 4.042 1.5 -0.7 1.2
H13 2.763 1.138 2.332 -0.4 -0.7 0.2
H14 2.722 -0.550 1.813 0.6 -0.9 -0.2
H15 1.916 0.979 0.055 0.0 0.3 -0.6
H16 0.625 1.544 1.151 -1.3 0.6 -0.1
H17 -0.022 1.653 -1.041 342.4 535.4 143.3
H18 -1.532 1.802 -2.886 0.2 1.4 0.0
H19 -2.855 -0.206 -3.469 -2.2 -0.5 -1.9
H20 -2.573 -2.280 -2.134 -0.5 0.6 0.0
H21 -0.976 -2.326 -0.241 -0.3 -2.3 1.0

N#Cc1ccc(C2=C[C@H](c3ccncc3)C2)cc1:

atom x y z Fx Fy Fz
N1 -0.015 -7.133 -0.091 0.4 0.1 0.2
C2 -0.105 -5.982 -0.002 -0.5 0.2 0.5
C3 -0.222 -4.557 0.106 1.2 2.0 0.4
C4 0.513 -3.867 1.070 -1.3 -0.7 -1.2
C5 0.395 -2.488 1.165 -0.3 -2.0 -0.9
C6 -0.453 -1.783 0.308 0.1 3.1 1.9
C7 -0.562 -0.336 0.424 1.1 -2.3 -1.6
C8 -1.283 0.616 -0.198 -1.4 -0.2 -1.2
C9 -0.711 1.754 0.623 0.5 -1.5 -0.6
C10 0.064 2.806 -0.112 -6.6 4.9 8.9
C11 0.945 2.475 -1.142 -0.3 6.5 1.5
C12 1.656 3.483 -1.776 -2.2 3.8 2.9
N13 1.552 4.781 -1.466 -2.2 -6.3 1.8
C14 0.706 5.091 -0.482 -4.1 5.6 5.4
C15 -0.049 4.154 0.215 -151.0 69.2 176.2
C16 0.141 0.644 1.340 -0.4 -0.6 -0.9
C17 -1.184 -2.488 -0.657 1.4 -2.2 2.9
C18 -1.073 -3.862 -0.760 -0.1 -0.7 -1.0
H19 1.169 -4.412 1.733 0.3 0.1 0.3
H20 0.965 -1.950 1.911 0.1 0.2 -0.2
H21 -2.013 0.607 -0.997 0.8 0.2 0.6
H22 -1.432 2.225 1.291 0.0 0.7 -0.2
H23 1.072 1.446 -1.448 -0.3 -2.8 -0.4
H24 2.343 3.243 -2.576 1.7 -0.6 -2.2
H25 0.626 6.142 -0.238 0.4 1.3 -0.1
H26 -0.784 4.507 1.080 164.3 -79.5 -192.9
H27 -0.062 0.532 2.405 -0.1 0.1 1.3
H28 1.214 0.746 1.180 0.3 0.2 0.2
H29 -1.841 -1.950 -1.325 -1.6 1.1 -2.0
H30 -1.636 -4.406 -1.504 -0.1 0.0 0.4